Computed enthalpies of homolysis (isolated molecules, 298.15 K, from a machine-learned potential, ±2 kJ/mol)

CCc1ccnc(SC)n1:

bond	radicals formed	enthalpy of homolysis (kJ/mol)
C-C	[CH3] (methyl radical) + [CH2]c1ccnc(SC)n1	335
C-C	[CH2]C (ethyl radical) + CSc1n[c]ccn1	415
C-S	CCc1ccn[c]n1 + C[S]	361
C-S	CCc1ccnc([S])n1 + [CH3] (methyl radical)	322
C-H	[CH2]Cc1ccnc(SC)n1 + [H] (hydrogen atom)	427
C-H	C[CH]c1ccnc(SC)n1 + [H] (hydrogen atom)	368
C-H	CCc1[c]cnc(SC)n1 + [H] (hydrogen atom)	480
C-H	CCc1c[c]nc(SC)n1 + [H] (hydrogen atom)	446
C-H	[CH2]Sc1nccc(CC)n1 + [H] (hydrogen atom)	397

CCc1ccnc([N+](=O)[O-])n1:

bond	radicals formed	enthalpy of homolysis (kJ/mol)
C-C	[CH3] (methyl radical) + [CH2]c1ccnc([N+](=O)[O-])n1	339
C-C	[CH2]C (ethyl radical) + O=[N+]([O-])c1n[c]ccn1	428
C-H	[CH2]Cc1ccnc([N+](=O)[O-])n1 + [H] (hydrogen atom)	428
C-H	C[CH]c1ccnc([N+](=O)[O-])n1 + [H] (hydrogen atom)	367
C-H	CCc1[c]cnc([N+](=O)[O-])n1 + [H] (hydrogen atom)	482
C-H	CCc1c[c]nc([N+](=O)[O-])n1 + [H] (hydrogen atom)	455
C-N	CCc1ccn[c]n1 + O=[N+][O-]	270

CCc1nccc(C#N)n1:

bond	radicals formed	enthalpy of homolysis (kJ/mol)
C-C	[CH3] (methyl radical) + [CH2]c1nccc(C#N)n1	337
C-C	[CH2]C (ethyl radical) + N#Cc1ccn[c]n1	432
C-C	CCc1n[c]ccn1 + [C]#N	516
C-H	[CH2]Cc1nccc(C#N)n1 + [H] (hydrogen atom)	428
C-H	C[CH]c1nccc(C#N)n1 + [H] (hydrogen atom)	369
C-H	CCc1n[c]cc(C#N)n1 + [H] (hydrogen atom)	448
C-H	CCc1nc[c]c(C#N)n1 + [H] (hydrogen atom)	485

CCc1nccc(C(C)(C)C)n1:

bond	radicals formed	enthalpy of homolysis (kJ/mol)
C-C	[CH3] (methyl radical) + [CH2]c1nccc(C(C)(C)C)n1	337
C-C	[CH2]C (ethyl radical) + CC(C)(C)c1ccn[c]n1	423
C-C	CCc1n[c]ccn1 + C[C](C)C (tert-butyl radical)	402
C-C	CCc1nccc([C](C)C)n1 + [CH3] (methyl radical)	320
C-H	[CH2]Cc1nccc(C(C)(C)C)n1 + [H] (hydrogen atom)	427
C-H	C[CH]c1nccc(C(C)(C)C)n1 + [H] (hydrogen atom)	371
C-H	CCc1n[c]cc(C(C)(C)C)n1 + [H] (hydrogen atom)	444
C-H	CCc1nc[c]c(C(C)(C)C)n1 + [H] (hydrogen atom)	474
C-H	[CH2]C(C)(C)c1ccnc(CC)n1 + [H] (hydrogen atom)	429

CCc1nccc(F)n1:

bond	radicals formed	enthalpy of homolysis (kJ/mol)
C-C	[CH3] (methyl radical) + [CH2]c1nccc(F)n1	336
C-C	[CH2]C (ethyl radical) + Fc1ccn[c]n1	430
C-F	CCc1n[c]ccn1 + [F] (fluorine atom)	527
C-H	[CH2]Cc1nccc(F)n1 + [H] (hydrogen atom)	428
C-H	C[CH]c1nccc(F)n1 + [H] (hydrogen atom)	369
C-H	CCc1n[c]cc(F)n1 + [H] (hydrogen atom)	451
C-H	CCc1nc[c]c(F)n1 + [H] (hydrogen atom)	488

CCc1nccc(OC)n1:

bond	radicals formed	enthalpy of homolysis (kJ/mol)
C-C	[CH3] (methyl radical) + [CH2]c1nccc(OC)n1	336
C-C	[CH2]C (ethyl radical) + COc1ccn[c]n1	424
C-O	CCc1n[c]ccn1 + C[O] (methoxy radical)	441
C-O	CCc1nccc([O])n1 + [CH3] (methyl radical)	334
C-H	[CH2]Cc1nccc(OC)n1 + [H] (hydrogen atom)	428
C-H	C[CH]c1nccc(OC)n1 + [H] (hydrogen atom)	370
C-H	CCc1n[c]cc(OC)n1 + [H] (hydrogen atom)	450
C-H	CCc1nc[c]c(OC)n1 + [H] (hydrogen atom)	485
C-H	[CH2]Oc1ccnc(CC)n1 + [H] (hydrogen atom)	414